Reaction enthalpies from bond strengths, calculated (isolated molecules, 298.15 K, bond dissociation enthalpies in kcal/mol, machine-learned potential, ±0.5 kcal/mol):

FC(F)CCCBr + bromine (BrBr) → hydrogen bromide (Br) + FC(F)C(Br)CCBr; broken H-C in FC(F)CCCBr 101.5, Br-Br in bromine (BrBr) 46.0; formed H-Br in hydrogen bromide (Br) 87.2, C-Br in FC(F)C(Br)CCBr 70.5; ΔH 147.5 - 157.7 = -10.2 kcal/mol

COCCOC(C)=N + hydrogen ([H][H]) → dimethyl ether (COC) + COC(C)=N; broken C-C in COCCOC(C)=N 85.4, H-H in hydrogen ([H][H]) 104.1; formed C-H in dimethyl ether (COC) 96.1, C-H in COC(C)=N 99.1; ΔH 189.5 - 195.2 = -5.7 kcal/mol